## Bond strengths (computed, gas phase, 298.15 K, from a machine-learned potential, ±0.02 eV)

### CC(=O)CSCC(C)=O

{"bond": "C-S", "radicals_formed": "[CH2]C(C)=O + CC(=O)C[S]", "bond_dissociation_enthalpy_ev": 3.019}
{"bond": "C-C", "radicals_formed": "acetyl radical (C[C]=O) + [CH2]SCC(C)=O", "bond_dissociation_enthalpy_ev": 3.326}
{"bond": "C-H", "radicals_formed": "CC(=O)[CH]SCC(C)=O + hydrogen atom ([H])", "bond_dissociation_enthalpy_ev": 3.642}
{"bond": "C-C", "radicals_formed": "methyl radical ([CH3]) + CC(=O)CSC[C]=O", "bond_dissociation_enthalpy_ev": 3.672}
{"bond": "C-H", "radicals_formed": "[CH2]C(=O)CSCC(C)=O + hydrogen atom ([H])", "bond_dissociation_enthalpy_ev": 4.207}

### CC(=O)CSCC(C)C

{"bond": "C-S", "radicals_formed": "[CH2]C(C)=O + CC(C)C[S]", "bond_dissociation_enthalpy_ev": 2.968}
{"bond": "C-S", "radicals_formed": "CC(=O)C[S] + [CH2]C(C)C", "bond_dissociation_enthalpy_ev": 3.301}
{"bond": "C-C", "radicals_formed": "acetyl radical (C[C]=O) + [CH2]SCC(C)C", "bond_dissociation_enthalpy_ev": 3.313}
{"bond": "C-C", "radicals_formed": "[CH2]SCC(C)=O + isopropyl radical (C[CH]C)", "bond_dissociation_enthalpy_ev": 3.550}
{"bond": "C-H", "radicals_formed": "CC(=O)[CH]SCC(C)C + hydrogen atom ([H])", "bond_dissociation_enthalpy_ev": 3.706}
{"bond": "C-C", "radicals_formed": "methyl radical ([CH3]) + CC(C)CSC[C]=O", "bond_dissociation_enthalpy_ev": 3.715}
{"bond": "C-C", "radicals_formed": "C[CH]CSCC(C)=O + methyl radical ([CH3])", "bond_dissociation_enthalpy_ev": 3.803}
{"bond": "C-H", "radicals_formed": "CC(=O)CS[CH]C(C)C + hydrogen atom ([H])", "bond_dissociation_enthalpy_ev": 4.089}
{"bond": "C-H", "radicals_formed": "C[C](C)CSCC(C)=O + hydrogen atom ([H])", "bond_dissociation_enthalpy_ev": 4.127}
{"bond": "C-H", "radicals_formed": "[CH2]C(=O)CSCC(C)C + hydrogen atom ([H])", "bond_dissociation_enthalpy_ev": 4.163}
{"bond": "C-H", "radicals_formed": "[CH2]C(C)CSCC(C)=O + hydrogen atom ([H])", "bond_dissociation_enthalpy_ev": 4.408}

### CC(=O)CSCC(N)=O

{"bond": "C-S", "radicals_formed": "[CH2]C(C)=O + NC(=O)C[S]", "bond_dissociation_enthalpy_ev": 2.954}
{"bond": "C-S", "radicals_formed": "CC(=O)C[S] + [CH2]C(N)=O", "bond_dissociation_enthalpy_ev": 3.120}
{"bond": "C-C", "radicals_formed": "acetyl radical (C[C]=O) + [CH2]SCC(N)=O", "bond_dissociation_enthalpy_ev": 3.306}
{"bond": "C-C", "radicals_formed": "[CH2]SCC(C)=O + N[C]=O", "bond_dissociation_enthalpy_ev": 3.486}
{"bond": "C-H", "radicals_formed": "CC(=O)[CH]SCC(N)=O + hydrogen atom ([H])", "bond_dissociation_enthalpy_ev": 3.593}
{"bond": "C-C", "radicals_formed": "methyl radical ([CH3]) + NC(=O)CSC[C]=O", "bond_dissociation_enthalpy_ev": 3.689}
{"bond": "C-H", "radicals_formed": "CC(=O)CS[CH]C(N)=O + hydrogen atom ([H])", "bond_dissociation_enthalpy_ev": 3.898}
{"bond": "C-H", "radicals_formed": "[CH2]C(=O)CSCC(N)=O + hydrogen atom ([H])", "bond_dissociation_enthalpy_ev": 4.082}
{"bond": "C-N", "radicals_formed": "CC(=O)CSC[C]=O + amino radical ([NH2])", "bond_dissociation_enthalpy_ev": 4.281}
{"bond": "N-H", "radicals_formed": "CC(=O)CSCC([NH])=O + hydrogen atom ([H])", "bond_dissociation_enthalpy_ev": 4.905}

### CC(=O)CSCCC#N

{"bond": "C-S", "radicals_formed": "[CH2]C(C)=O + N#CCC[S]", "bond_dissociation_enthalpy_ev": 2.989}
{"bond": "C-S", "radicals_formed": "CC(=O)C[S] + [CH2]CC#N", "bond_dissociation_enthalpy_ev": 3.284}
{"bond": "C-C", "radicals_formed": "[CH2]SCC(C)=O + [CH2]C#N", "bond_dissociation_enthalpy_ev": 3.288}
{"bond": "C-C", "radicals_formed": "acetyl radical (C[C]=O) + [CH2]SCCC#N", "bond_dissociation_enthalpy_ev": 3.316}
{"bond": "C-C", "radicals_formed": "methyl radical ([CH3]) + N#CCCSC[C]=O", "bond_dissociation_enthalpy_ev": 3.697}
{"bond": "C-H", "radicals_formed": "CC(=O)[CH]SCCC#N + hydrogen atom ([H])", "bond_dissociation_enthalpy_ev": 3.699}
{"bond": "C-H", "radicals_formed": "CC(=O)CSC[CH]C#N + hydrogen atom ([H])", "bond_dissociation_enthalpy_ev": 4.011}
{"bond": "C-H", "radicals_formed": "CC(=O)CS[CH]CC#N + hydrogen atom ([H])", "bond_dissociation_enthalpy_ev": 4.109}
{"bond": "C-H", "radicals_formed": "[CH2]C(=O)CSCCC#N + hydrogen atom ([H])", "bond_dissociation_enthalpy_ev": 4.164}
{"bond": "C-C", "radicals_formed": "[CH2]CSCC(C)=O + [C]#N", "bond_dissociation_enthalpy_ev": 5.153}

### CC(=O)CSCCN

{"bond": "C-S", "radicals_formed": "[CH2]C(C)=O + NCC[S]", "bond_dissociation_enthalpy_ev": 2.964}
{"bond": "C-S", "radicals_formed": "CC(=O)C[S] + [CH2]CN", "bond_dissociation_enthalpy_ev": 3.319}
{"bond": "C-C", "radicals_formed": "[CH2]SCC(C)=O + [CH2]N", "bond_dissociation_enthalpy_ev": 3.320}
{"bond": "C-C", "radicals_formed": "acetyl radical (C[C]=O) + [CH2]SCCN", "bond_dissociation_enthalpy_ev": 3.323}
{"bond": "C-H", "radicals_formed": "CC(=O)[CH]SCCN + hydrogen atom ([H])", "bond_dissociation_enthalpy_ev": 3.678}
{"bond": "C-N", "radicals_formed": "[CH2]CSCC(C)=O + amino radical ([NH2])", "bond_dissociation_enthalpy_ev": 3.693}
{"bond": "C-C", "radicals_formed": "methyl radical ([CH3]) + NCCSC[C]=O", "bond_dissociation_enthalpy_ev": 3.693}
{"bond": "C-H", "radicals_formed": "CC(=O)CSC[CH]N + hydrogen atom ([H])", "bond_dissociation_enthalpy_ev": 3.819}
{"bond": "C-H", "radicals_formed": "CC(=O)CS[CH]CN + hydrogen atom ([H])", "bond_dissociation_enthalpy_ev": 4.088}
{"bond": "C-H", "radicals_formed": "[CH2]C(=O)CSCCN + hydrogen atom ([H])", "bond_dissociation_enthalpy_ev": 4.165}
{"bond": "N-H", "radicals_formed": "CC(=O)CSCC[NH] + hydrogen atom ([H])", "bond_dissociation_enthalpy_ev": 4.354}

### CC(=O)CSCO

{"bond": "C-S", "radicals_formed": "[CH2]C(C)=O + OC[S]", "bond_dissociation_enthalpy_ev": 3.023}
{"bond": "C-S", "radicals_formed": "CC(=O)C[S] + [CH2]O", "bond_dissociation_enthalpy_ev": 3.231}
{"bond": "C-C", "radicals_formed": "acetyl radical (C[C]=O) + [CH2]SCO", "bond_dissociation_enthalpy_ev": 3.384}
{"bond": "C-H", "radicals_formed": "CC(=O)[CH]SCO + hydrogen atom ([H])", "bond_dissociation_enthalpy_ev": 3.560}
{"bond": "C-C", "radicals_formed": "methyl radical ([CH3]) + O=[C]CSCO", "bond_dissociation_enthalpy_ev": 3.725}
{"bond": "C-O", "radicals_formed": "[CH2]SCC(C)=O + hydroxyl radical ([OH])", "bond_dissociation_enthalpy_ev": 3.886}
{"bond": "C-H", "radicals_formed": "CC(=O)CS[CH]O + hydrogen atom ([H])", "bond_dissociation_enthalpy_ev": 3.914}
{"bond": "C-H", "radicals_formed": "[CH2]C(=O)CSCO + hydrogen atom ([H])", "bond_dissociation_enthalpy_ev": 4.165}
{"bond": "O-H", "radicals_formed": "CC(=O)CSC[O] + hydrogen atom ([H])", "bond_dissociation_enthalpy_ev": 4.595}